## Conformers of O=C(CS)O/N=C\F, calculated (gas phase, atoms numbered as in the SMILES, hydrogens last, ±0.1 kcal/mol)

conformer	shape	relative energy (kcal/mol)
1	O1-C2-C3-S4 -84°; C2-C3-S4-H11 62°; O1-C2-O5-N6 4°; C2-O5-N6-C7 -179°	0.00
2	O1-C2-C3-S4 37°; C2-C3-S4-H11 -47°; O1-C2-O5-N6 3°; C2-O5-N6-C7 -177°	0.22
3	O1-C2-C3-S4 -104°; C2-C3-S4-H11 -68°; O1-C2-O5-N6 1°; C2-O5-N6-C7 177°	0.29
4	O1-C2-C3-S4 -101°; C2-C3-S4-H11 66°; O1-C2-O5-N6 -178°; C2-O5-N6-C7 -176°	0.90
5	O1-C2-C3-S4 -101°; C2-C3-S4-H11 -76°; O1-C2-O5-N6 -178°; C2-O5-N6-C7 178°	1.07